Bonds broken and formed (calculated, gas phase, 298.15 K, bond dissociation enthalpies in kJ/mol, ±2 kJ/mol)

NCCOC(=O)C(O)O + hydrogen fluoride, F → NCCOC(=O)C(O)F + water, O: ΔH 1.7 kJ/mol
  broken: C-O in NCCOC(=O)C(O)O 356.9, F-H in hydrogen fluoride, F 570.3
  formed: C-F in NCCOC(=O)C(O)F 429.1, O-H in water, O 496.4